# Reaction enthalpies from bond strengths (computed, isolated molecules, 298.15 K, bond dissociation enthalpies in kJ/mol, ±1.9 kJ/mol)

CC=CN1CC1 + F → CF + C=CN1CC1
Broken: C-C in CC=CN1CC1 439.9, F-H in F 570.3
Formed: C-F in CF 461.5, C-H in C=CN1CC1 476.1
ΔH = 1010.2 - 937.6 = 72.6 kJ/mol

CCC(C)n1ncnn1 + OO → CC(O)n1ncnn1 + CCO
Broken: C-C in CCC(C)n1ncnn1 353.3, O-O in OO 209.5
Formed: C-O in CC(O)n1ncnn1 381.9, C-O in CCO 392.7
ΔH = 562.8 - 774.6 = -211.8 kJ/mol

CCC(O)C1CCC1 + [H][H] → CCCC1CCC1 + O
Broken: C-O in CCC(O)C1CCC1 399.8, H-H in [H][H] 435.4
Formed: C-H in CCCC1CCC1 412.0, O-H in O 496.4
ΔH = 835.2 - 908.4 = -73.2 kJ/mol

CCC1(C(N)=O)CC1 + ClCl → NC(=O)Cl + CCC1(Cl)CC1
Broken: C-C in CCC1(C(N)=O)CC1 400.2, Cl-Cl in ClCl 242.0
Formed: C-Cl in NC(=O)Cl 353.2, C-Cl in CCC1(Cl)CC1 383.7
ΔH = 642.2 - 736.9 = -94.7 kJ/mol

CCC1(Cl)CCC1 + F → FC1(Cl)CCC1 + CC
Broken: C-C in CCC1(Cl)CCC1 371.0, F-H in F 570.3
Formed: C-F in FC1(Cl)CCC1 477.7, C-H in CC 422.8
ΔH = 941.3 - 900.5 = 40.8 kJ/mol